## Computed effects of one substituent (gas phase, 298.15 K, ±0.6 kcal/mol)

### Bond dissociation enthalpy

| substituent | molecule | product | bond dissociation enthalpy (kcal/mol) |
| --- | --- | --- | --- |
| mercapto | CC(=O)c1ccncc1S | CC(=O)c1[c]cncc1S + [H] | 111.3 |
| acetamido | CC(=O)Nc1cnccc1C(C)=O | CC(=O)Nc1cnc[c]c1C(C)=O + [H] | 111.3 |
| isopropyl | CC(=O)c1ccncc1C(C)C | CC(=O)c1[c]cncc1C(C)C + [H] | 111.5 |
| cyclopropyl | CC(=O)c1ccncc1C1CC1 | CC(=O)c1[c]cncc1C1CC1 + [H] | 111.7 |
| aminomethyl | CC(=O)c1ccncc1CN | CC(=O)c1[c]cncc1CN + [H] | 111.7 |
| vinyl | C=Cc1cnccc1C(C)=O | C=Cc1cnc[c]c1C(C)=O + [H] | 111.8 |
| hydroxymethyl | CC(=O)c1ccncc1CO | CC(=O)c1[c]cncc1CO + [H] | 111.9 |
| methylthio | CSc1cnccc1C(C)=O | CSc1cnc[c]c1C(C)=O + [H] | 112.1 |
| acetoxy | CC(=O)Oc1cnccc1C(C)=O | CC(=O)Oc1cnc[c]c1C(C)=O + [H] | 112.1 |
| carbamoyl | CC(=O)c1ccncc1C(N)=O | CC(=O)c1[c]cncc1C(N)=O + [H] | 112.2 |
| formyl | CC(=O)c1ccncc1C=O | CC(=O)c1[c]cncc1C=O + [H] | 112.5 |
| trifluoromethyl | CC(=O)c1ccncc1C(F)(F)F | CC(=O)c1[c]cncc1C(F)(F)F + [H] | 113.4 |
| ethynyl | C#Cc1cnccc1C(C)=O | C#Cc1cnc[c]c1C(C)=O + [H] | 113.5 |
| dimethylamino | CC(=O)c1ccncc1N(C)C | CC(=O)c1[c]cncc1N(C)C + [H] | 113.7 |
| phenyl | CC(=O)c1ccncc1-c1ccccc1 | CC(=O)c1[c]cncc1-c1ccccc1 + [H] | 113.8 |
| nitro | CC(=O)c1ccncc1[N+](=O)[O-] | CC(=O)c1[c]cncc1[N+](=O)[O-] + [H] | 113.9 |
| cyano | CC(=O)c1ccncc1C#N | CC(=O)c1[c]cncc1C#N + [H] | 114.1 |
| chloro | CC(=O)c1ccncc1Cl | CC(=O)c1[c]cncc1Cl + [H] | 114.8 |
| methoxy | COc1cnccc1C(C)=O | COc1cnc[c]c1C(C)=O + [H] | 114.8 |
| fluoro | CC(=O)c1ccncc1F | CC(=O)c1[c]cncc1F + [H] | 114.9 |

| substituent | molecule | product | bond dissociation enthalpy (kcal/mol) |
| --- | --- | --- | --- |
| mercapto | CN(Cc1ccccc1)C(=O)CS | CN([CH]c1ccccc1)C(=O)CS + [H] | 84.8 |
| methylthio | CSCC(=O)N(C)Cc1ccccc1 | CSCC(=O)N(C)[CH]c1ccccc1 + [H] | 85.0 |
| H | CC(=O)N(C)Cc1ccccc1 | CC(=O)N(C)[CH]c1ccccc1 + [H] | 85.1 |
| dimethylamino | CN(C)CC(=O)N(C)Cc1ccccc1 | CN(C)CC(=O)N(C)[CH]c1ccccc1 + [H] | 85.1 |
| hydroxymethyl | CN(Cc1ccccc1)C(=O)CCO | CN([CH]c1ccccc1)C(=O)CCO + [H] | 85.4 |
| carbamoyl | CN(Cc1ccccc1)C(=O)CC(N)=O | CN([CH]c1ccccc1)C(=O)CC(N)=O + [H] | 85.5 |
| isopropyl | CC(C)CC(=O)N(C)Cc1ccccc1 | CC(C)CC(=O)N(C)[CH]c1ccccc1 + [H] | 85.5 |
| tert-butyl | CN(Cc1ccccc1)C(=O)CC(C)(C)C | CN([CH]c1ccccc1)C(=O)CC(C)(C)C + [H] | 85.5 |
| vinyl | C=CCC(=O)N(C)Cc1ccccc1 | C=CCC(=O)N(C)[CH]c1ccccc1 + [H] | 85.6 |
| cyano | CN(Cc1ccccc1)C(=O)CC#N | CN([CH]c1ccccc1)C(=O)CC#N + [H] | 85.6 |
| phenyl | CN(Cc1ccccc1)C(=O)Cc1ccccc1 | CN([CH]c1ccccc1)C(=O)Cc1ccccc1 + [H] | 85.6 |
| cyclopropyl | CN(Cc1ccccc1)C(=O)CC1CC1 | CN([CH]c1ccccc1)C(=O)CC1CC1 + [H] | 85.8 |
| methoxy | COCC(=O)N(C)Cc1ccccc1 | COCC(=O)N(C)[CH]c1ccccc1 + [H] | 86.2 |
| trifluoromethyl | CN(Cc1ccccc1)C(=O)CC(F)(F)F | CN([CH]c1ccccc1)C(=O)CC(F)(F)F + [H] | 86.2 |
| chloro | CN(Cc1ccccc1)C(=O)CCl | CN([CH]c1ccccc1)C(=O)CCl + [H] | 86.3 |
| aminomethyl | CN(Cc1ccccc1)C(=O)CCN | CN([CH]c1ccccc1)C(=O)CCN + [H] | 86.4 |
| acetamido | CC(=O)NCC(=O)N(C)Cc1ccccc1 | CC(=O)NCC(=O)N(C)[CH]c1ccccc1 + [H] | 86.9 |
| methoxycarbonyl | COC(=O)CC(=O)N(C)Cc1ccccc1 | COC(=O)CC(=O)N(C)[CH]c1ccccc1 + [H] | 87.1 |
| acetyl | CC(=O)CC(=O)N(C)Cc1ccccc1 | CC(=O)CC(=O)N(C)[CH]c1ccccc1 + [H] | 87.1 |
| carboxy | CN(Cc1ccccc1)C(=O)CC(=O)O | CN([CH]c1ccccc1)C(=O)CC(=O)O + [H] | 88.0 |

### Hydrogenation of the C=O bond with [H][H]

| substituent | molecule | product | reaction enthalpy (kcal/mol) |
| --- | --- | --- | --- |
| nitro | CS(=O)(=O)c1cccc(C(=O)C[N+](=O)[O-])c1 | CS(=O)(=O)c1cccc(C(O)C[N+](=O)[O-])c1 | -18.5 |
| carboxy | CS(=O)(=O)c1cccc(C(=O)CC(=O)O)c1 | CS(=O)(=O)c1cccc(C(O)CC(=O)O)c1 | -17.4 |
| methoxycarbonyl | COC(=O)CC(=O)c1cccc(S(C)(=O)=O)c1 | COC(=O)CC(O)c1cccc(S(C)(=O)=O)c1 | -17.1 |
| bromo | CS(=O)(=O)c1cccc(C(=O)CBr)c1 | CS(=O)(=O)c1cccc(C(O)CBr)c1 | -17.0 |
| dimethylamino | CN(C)CC(=O)c1cccc(S(C)(=O)=O)c1 | CN(C)CC(O)c1cccc(S(C)(=O)=O)c1 | -16.8 |
| acetamido | CC(=O)NCC(=O)c1cccc(S(C)(=O)=O)c1 | CC(=O)NCC(O)c1cccc(S(C)(=O)=O)c1 | -16.6 |
| carbamoyl | CS(=O)(=O)c1cccc(C(=O)CC(N)=O)c1 | CS(=O)(=O)c1cccc(C(O)CC(N)=O)c1 | -16.3 |
| trifluoromethyl | CS(=O)(=O)c1cccc(C(=O)CC(F)(F)F)c1 | CS(=O)(=O)c1cccc(C(O)CC(F)(F)F)c1 | -16.2 |
| cyano | CS(=O)(=O)c1cccc(C(=O)CC#N)c1 | CS(=O)(=O)c1cccc(C(O)CC#N)c1 | -16.2 |
| acetoxy | CC(=O)OCC(=O)c1cccc(S(C)(=O)=O)c1 | CC(=O)OCC(O)c1cccc(S(C)(=O)=O)c1 | -16.2 |
| amino | CS(=O)(=O)c1cccc(C(=O)CN)c1 | CS(=O)(=O)c1cccc(C(O)CN)c1 | -16.1 |
| methylsulfonyl | CS(=O)(=O)CC(=O)c1cccc(S(C)(=O)=O)c1 | CS(=O)(=O)CC(O)c1cccc(S(C)(=O)=O)c1 | -15.9 |
| mercapto | CS(=O)(=O)c1cccc(C(=O)CS)c1 | CS(=O)(=O)c1cccc(C(O)CS)c1 | -15.9 |
| ethynyl | C#CCC(=O)c1cccc(S(C)(=O)=O)c1 | C#CCC(O)c1cccc(S(C)(=O)=O)c1 | -15.8 |
| aminomethyl | CS(=O)(=O)c1cccc(C(=O)CCN)c1 | CS(=O)(=O)c1cccc(C(O)CCN)c1 | -15.6 |
| cyclopropyl | CS(=O)(=O)c1cccc(C(=O)CC2CC2)c1 | CS(=O)(=O)c1cccc(C(O)CC2CC2)c1 | -14.2 |
| hydroxy | CS(=O)(=O)c1cccc(C(=O)CO)c1 | CS(=O)(=O)c1cccc(C(O)CO)c1 | -13.6 |
| ethyl | CCCC(=O)c1cccc(S(C)(=O)=O)c1 | CCCC(O)c1cccc(S(C)(=O)=O)c1 | -12.9 |
| methyl | CCC(=O)c1cccc(S(C)(=O)=O)c1 | CCC(O)c1cccc(S(C)(=O)=O)c1 | -12.9 |
| hydroxymethyl | CS(=O)(=O)c1cccc(C(=O)CCO)c1 | CS(=O)(=O)c1cccc(C(O)CCO)c1 | -12.4 |